Deprotonation enthalpies, computed (gas phase, 298.15 K, ±2 kJ/mol)

CC(=O)NCOc1ccccc1P(C)C

ion formed,atom,deprotonation enthalpy (kJ/mol)
CC(=O)[N-]COc1ccccc1P(C)C,N,1447.6
[CH2-]C(=O)NCOc1ccccc1P(C)C,C,1525.2

CC(=O)Nc1cc2cccc(Br)c2[nH]1

ion formed,atom,deprotonation enthalpy (kJ/mol)
CC(=O)[N-]c1cc2cccc(Br)c2[nH]1,N,1397.6
CC(=O)Nc1cc2cccc(Br)c2[n-]1,N,1409.7
[CH2-]C(=O)Nc1cc2cccc(Br)c2[nH]1,C,1485.1

CC(=O)CCOO

ion formed,atom,deprotonation enthalpy (kJ/mol)
CC(=O)[CH-]COO,C,1464.0
[CH2-]C(=O)CCOO,C,1468.4
CC(=O)CCO[O-],O,1505.0

CC(C)COC(=O)NCc1ccccc1

ion formed,atom,deprotonation enthalpy (kJ/mol)
CC(C)COC(=O)[N-]Cc1ccccc1,N,1488.5

OCc1csnc1Cl

ion formed,atom,deprotonation enthalpy (kJ/mol)
[O-]Cc1csnc1Cl,O,1509.2